# Electron affinities of radicals (calculated, isolated molecules, 298.15 K, from a machine-learned potential, ±0.019 eV)

radical	anion	electron affinity (eV)
O=C[CH]C(O)CBr	O=C[CH-]C(O)CBr	2.590
[O]C(CBr)CC=O	O=CCC([O-])CBr	2.922